Bond lengths and angles (calculated, gas phase, atoms numbered as in the SMILES, hydrogens last)

**NC(=O)[C@@H]1[C@@H](F)[C@@H]2SCSC[C@H]2[C@H]1B(O)OC(F)F**

bond: length (Å)
N1-C2: 1.346
C2=O3: 1.227
C2-C4: 1.515
C4-C5: 1.522
C5-F6: 1.391
C5-C7: 1.510
C7-S8: 1.799
S8-C9: 1.808
C9-S10: 1.799
S10-C11: 1.810
C11-C12: 1.521
C12-C13: 1.563
C13-B14: 1.583
B14-O15: 1.347
B14-O16: 1.379
O16-C17: 1.365
C17-F18: 1.342
C17-F19: 1.348
C13-C4: 1.558
C12-C7: 1.532

angle: value (degrees)
N1-C2-O3: 122.1
N1-C2-C4: 116.1
O3-C2-C4: 121.8
C2-C4-C5: 116.2
C2-C4-C13: 113.8
C5-C4-C13: 104.2
C4-C5-F6: 111.3
C4-C5-C7: 102.7
F6-C5-C7: 113.5
C5-C7-S8: 113.1
C5-C7-C12: 101.4
S8-C7-C12: 114.7
C7-S8-C9: 96.7
S8-C9-S10: 115.6

**NC(=O)[C@@H]1[C@H](F)[C@@H]2SCSC[C@@H]2[C@H]1B(O)OC(F)F**

bond: length (Å)
N1-C2: 1.354
C2=O3: 1.221
C2-C4: 1.515
C4-C5: 1.519
C5-F6: 1.404
C5-C7: 1.517
C7-S8: 1.803
S8-C9: 1.803
C9-S10: 1.796
S10-C11: 1.802
C11-C12: 1.528
C12-C13: 1.562
C13-B14: 1.573
B14-O15: 1.358
B14-O16: 1.375
O16-C17: 1.364
C17-F18: 1.356
C17-F19: 1.337
C13-C4: 1.556
C12-C7: 1.543

angle: value (degrees)
N1-C2-O3: 122.8
N1-C2-C4: 117.6
O3-C2-C4: 119.5
C2-C4-C5: 120.1
C2-C4-C13: 110.6
C5-C4-C13: 105.8
C4-C5-F6: 110.4
C4-C5-C7: 102.1
F6-C5-C7: 110.2
C5-C7-S8: 116.7
C5-C7-C12: 105.1
S8-C7-C12: 119.3
C7-S8-C9: 101.9
S8-C9-S10: 113.9

**FC(F)(F)C1CCCCCCC1**

bond: length (Å)
F1-C2: 1.342
C2-F3: 1.341
C2-F4: 1.341
C2-C5: 1.511
C5-C6: 1.539
C6-C7: 1.529
C7-C8: 1.529
C8-C9: 1.536
C9-C10: 1.533
C10-C11: 1.525
C11-C12: 1.524
C12-C5: 1.533

angle: value (degrees)
F1-C2-F3: 106.8
F1-C2-F4: 106.7
F1-C2-C5: 111.7
F3-C2-F4: 106.9
F3-C2-C5: 112.5
F4-C2-C5: 112.0
C2-C5-C6: 109.9
C2-C5-C12: 109.1
C6-C5-C12: 114.4
C5-C6-C7: 114.6
C6-C7-C8: 118.3
C7-C8-C9: 115.6
C8-C9-C10: 115.2
C9-C10-C11: 117.0